# Tautomers, computed (isolated molecules, 298.15 K, ±1.7 to 4 kJ/mol)

tautomer A: tautomer B | ΔH (A to B) (kJ/mol) | ΔG (A to B) (kJ/mol)
C=CCCc1cccc(OC(C)=O)c1: C=CCCc1cccc(OC(=C)O)c1 | 103 | 103
O=C(O)CC(O)C=CO: O=CCC(O)CC(=O)O | -25 | -27
O=C(O)CC(O)C=CO: OC=CC(O)C=C(O)O | 114 | 113
O=C(O)CC(O)C=CO: O=CCC(O)C=C(O)O | 71 | 71
C=CC(OCC=CC1CC1)C(C)=O: C=CC(OCC=CC1CC1)C(=C)O | 40 | 43
C=CC(OCC=CC1CC1)C(C)=O: C=C(O)C(=CC)OCC=CC1CC1 | 33 | 35
C=CC(OCC=CC1CC1)C(C)=O: CC=C(OCC=CC1CC1)C(C)=O | -17 | -18
C=CC(OCC=CC1CC1)C(C)=O: C=CC(OCC=CC1CC1)=C(C)O | 26 | 27
COc1nnn([Si](C)(CC(=O)O)CC(C)c2nn[nH]n2)n1: COc1nnn([Si](C)(C=C(O)O)CC(C)c2nnn[nH]2)n1 | 91 | 87
COc1nnn([Si](C)(CC(=O)O)CC(C)c2nn[nH]n2)n1: COc1nnn([Si](C)(C=C(O)O)CC(C)c2nn[nH]n2)n1 | 76 | 75
COc1nnn([Si](C)(CC(=O)O)CC(C)c2nn[nH]n2)n1: COc1nnn([Si](C)(CC(=O)O)CC(C)c2nnn[nH]2)n1 | 0 | 0